Bonds broken and formed (calculated, isolated molecules, 298.15 K, bond dissociation enthalpies in kJ/mol, ±2 kJ/mol)

C#CCOC(=O)CC(C)(C)C + O -> C#CCOC(=O)O + CC(C)(C)C; broken C-C in C#CCOC(=O)CC(C)(C)C 395.7, O-H in O 496.4; formed C-O in C#CCOC(=O)O 467.8, C-H in CC(C)(C)C 428.9; ΔH 892.1 - 896.7 = -4.6 kJ/mol

C#CCOC(=O)CC(F)(F)F + ClCl -> Cl + C#CCOC(=O)C(Cl)C(F)(F)F; broken H-C in C#CCOC(=O)CC(F)(F)F 419.1, Cl-Cl in ClCl 242.0; formed H-Cl in Cl 431.1, C-Cl in C#CCOC(=O)C(Cl)C(F)(F)F 315.2; ΔH 661.1 - 746.3 = -85.2 kJ/mol